Computed geometry (gas phase, Å, at the energy minimum)

25
C8H10F3NO3
H -0.0143 -2.7931 -2.4325
N -1.6537 0.0042 2.5845
H 1.3907 -1.7670 -2.1235
F 3.4819 2.8397 1.0997
H -1.2903 -2.5917 0.3270
C 0.5278 -2.2437 -1.6643
C 0.2870 0.7924 0.0783
H -2.1504 -2.3457 -1.1862
O 0.4156 -0.5419 -0.0190
H 2.1183 0.7901 1.2022
H 0.6372 1.0082 2.1489
O -0.4248 1.4756 -0.6026
F 2.2237 4.4787 0.4928
C -0.3733 -1.2086 -1.0317
C 2.3116 3.1658 0.5334
C -2.0599 -0.3579 1.5645
H -3.5186 -1.3153 0.4552
H -0.6769 -0.4573 -1.7596
C -1.6013 -1.8348 -0.3944
H -2.7249 0.0249 -0.3684
C 1.1459 1.2782 1.2261
H 0.8786 -2.9502 -0.9132
C -2.5558 -0.8389 0.2745
O 1.2670 2.6917 1.2260
F 2.3591 2.6967 -0.7179
SMILES: C[C@@H](CCC#N)OC(=O)COC(F)(F)F

23
C7H11BrO4
O 0.9981 -0.1895 0.4803
C -1.2250 -0.3949 -0.3152
C 0.3967 -2.3189 -0.4850
H 3.9794 0.9348 1.1038
C 2.2993 -0.0327 0.2166
O -2.9769 2.8642 -0.2884
H 1.4396 -2.5815 -0.6469
Br 3.4037 -0.9310 2.6393
O -3.7804 0.7815 -0.1131
H -0.2048 -2.8056 -1.2514
C 0.2057 -0.8207 -0.5596
C -1.4091 1.1077 -0.4167
C 3.0270 0.5229 1.4108
H 0.5636 -0.4403 -1.5167
H 0.0832 -2.6877 0.4907
O 2.8316 -0.2935 -0.8305
H -3.9200 3.0450 -0.1899
H 2.4252 1.2414 1.9547
H -1.8599 -0.8932 -1.0479
H -1.5450 -0.7457 0.6666
H -1.0676 1.4839 -1.3839
C -2.8432 1.5219 -0.2542
H -0.8212 1.6317 0.3368
SMILES: C[C@@H](CCC(=O)O)OC(=O)CBr

25
C7H11NO6
O 1.3342 -2.7249 0.9385
H -0.7224 1.7881 2.1952
H -1.3894 1.2632 -0.7387
H 2.5223 -1.3997 -0.3455
C 1.2416 1.2700 -1.5050
H 1.3081 1.6942 0.6144
H 0.4856 2.9139 -0.3512
O 0.9968 -1.0719 -2.0257
H -2.3162 1.3600 1.5504
N 0.1579 -2.5800 1.2430
C -1.3766 1.8611 1.3277
O -0.2712 -2.5172 2.3806
O 2.4971 -0.4420 -0.4851
O -0.4566 -0.1670 0.4109
H 2.1763 1.7911 -1.7114
C 1.5441 -0.2002 -1.3949
H -1.6703 -3.1263 0.3965
H -0.3514 -2.7640 -0.7791
O -2.4082 -0.8122 -0.5278
C -0.7203 1.2333 0.1210
H 0.5714 1.4064 -2.3510
C -0.8431 -2.4730 0.1449
C 0.6257 1.8399 -0.2238
C -1.3507 -1.0548 -0.0162
H -1.5844 2.9122 1.1324
SMILES: C[C@@H](CCC(=O)O)OC(=O)C[N+](=O)[O-]

30
C11H14O5
C -1.8925 0.3828 0.9055
C 0.3271 1.9619 -0.6310
C 0.6539 -3.2677 -0.9133
H 0.8808 -3.6326 -1.8973
O 1.4096 -2.2252 -0.4774
H 0.6113 2.7044 0.1157
C -0.2488 -3.6290 0.0301
H -1.7248 2.4665 1.1583
H 2.7100 -1.0256 1.6441
H -0.5689 -2.7075 2.0723
H 1.1822 -0.6542 2.4353
H 0.9006 1.3619 -2.6095
C 1.6605 -0.7959 1.4652
O 2.4000 1.4371 0.9998
H 0.9626 3.1086 -2.3269
H -0.9626 -4.4299 -0.0457
O -1.5941 0.0967 2.0378
H -1.4238 1.2740 -1.6521
C 1.1565 2.1326 -1.8833
H -3.0579 1.9515 0.1231
O 0.5739 0.6567 -0.0579
H -1.3985 2.9985 -1.3027
O -2.1913 -0.5372 -0.0285
C 0.9684 -1.9064 0.7696
C -0.0424 -2.7368 1.1341
C 1.6153 0.5527 0.7770
C -1.1653 2.0142 -0.8945
H -1.9512 -1.3988 0.3398
C -2.0065 1.7821 0.3607
H 2.2160 2.0647 -1.6483
SMILES: C[C@@H](CCC(=O)O)OC(=O)Cc1ccco1

25
C8H13NO3
H 0.0625 -0.2934 2.8779
O -1.3783 1.7543 -1.6464
H 0.3553 -3.1296 0.7711
H -1.8199 3.2935 0.3295
H 0.9696 1.0897 -2.7857
C 1.3558 0.2060 -2.2825
C 0.3818 -0.2828 -1.2327
H 1.5126 -0.5714 -3.0286
C -0.1219 -2.2306 0.3767
H -1.2655 -0.5935 1.2006
H 1.3785 -2.1395 -1.1464
O 0.1496 0.8010 -0.2829
H -1.4414 -2.1220 2.0588
C -0.7225 -1.4749 1.5471
C -0.7459 1.7173 -0.6247
C 0.9143 -1.4557 -0.4327
H 2.3149 0.4424 -1.8226
C -0.8702 2.7820 0.4581
H -0.0678 3.5063 0.3148
O 0.3205 -1.1033 2.4295
H 1.7044 -1.0958 0.2274
C -0.7712 2.2253 1.8036
H -0.9323 -2.5632 -0.2778
H -0.5806 -0.5178 -1.6887
N -0.7026 1.7560 2.8567
SMILES: C[C@@H](CCCO)OC(=O)CC#N

29
C9H16O4
O -2.0558 -0.2799 0.1720
H -2.2609 2.8682 4.0006
H -2.9384 1.3450 2.1130
C -1.9542 1.7955 2.0976
H -0.3774 -1.5086 -0.8922
C 0.0004 -0.6945 -1.5078
H -0.4629 0.2407 -3.3853
H 2.2818 0.1572 -0.0106
C 1.8894 -1.8490 0.5590
C -1.2435 0.6011 0.0418
H 1.6168 -3.7811 0.5851
C 1.4874 -0.8496 -1.7451
C -1.5627 2.6705 3.1983
H -1.8589 -0.4958 -2.5726
H -0.6603 -1.5169 -3.3719
H -0.3217 2.3604 0.8376
C -0.7985 -0.6072 -2.7889
O 1.9045 -3.1323 -0.0579
H 0.8865 -1.6143 0.9280
C 2.3273 -0.8303 -0.4713
H 2.5720 -1.8233 1.4121
H 1.8250 -0.0561 -2.4153
H -0.8071 3.4273 3.0267
H -1.9146 2.5997 0.1195
H 3.3691 -1.0206 -0.7330
H 1.6336 -1.7982 -2.2623
O -0.1712 0.5362 -0.7556
O -1.0874 1.3225 3.1306
C -1.3183 1.9336 0.7479
SMILES: C[C@@H](CCCO)OC(=O)C[C@@H]1CO1